# Bond dissociation enthalpy by substituent (computed, gas phase, 298.15 K, machine-learned potential, ±0.5 kcal/mol)

substituent	molecule	product	bond dissociation enthalpy (kcal/mol)
cyclopropyl	FC(F)(F)c1ccc(C2CC2)o1	FC(F)(F)c1c[c]c(C2CC2)o1 + [H]	120.4
methylthio	CSc1ccc(C(F)(F)F)o1	CSc1[c]cc(C(F)(F)F)o1 + [H]	120.8
dimethylamino	CN(C)c1ccc(C(F)(F)F)o1	CN(C)c1[c]cc(C(F)(F)F)o1 + [H]	120.9
acetyl	CC(=O)c1ccc(C(F)(F)F)o1	CC(=O)c1[c]cc(C(F)(F)F)o1 + [H]	121.7
chloro	FC(F)(F)c1ccc(Cl)o1	FC(F)(F)c1c[c]c(Cl)o1 + [H]	121.9